## Calculated conformers (gas phase, atoms numbered as in the SMILES, hydrogens last, ±0.004 eV)

### NS(=O)(=O)[C@H]1C[C@](/C=N/O)(C(=O)O)S[C@@]1(Cl)CCCCO

conformer	shape	ΔE (eV)
1	H22-N1-S2-O3 -9°; N1-S2-C5-C6 70°; C6-C7-C8-N9 3°; C8-N9-O10-H28 173°; C6-C7-C11-O12 152°; hydrogen bond O21-H···O10 2.11 Å	0.000
2	H22-N1-S2-O3 -10°; N1-S2-C5-C6 70°; C6-C7-C8-N9 -6°; C8-N9-O10-H28 -180°; C6-C7-C11-O12 -10°	0.046
3	H22-N1-S2-O3 -4°; N1-S2-C5-C6 -172°; C6-C7-C8-N9 -149°; C8-N9-O10-H28 -178°; C6-C7-C11-O12 -23°; hydrogen bond O13-H···N9 1.80 Å	0.107
4	H22-N1-S2-O3 -132°; N1-S2-C5-C6 167°; C6-C7-C8-N9 -15°; C8-N9-O10-H28 -175°; C6-C7-C11-O12 156°; hydrogen bond N1-H···O21 1.89 Å	0.110
5	H22-N1-S2-O3 -21°; N1-S2-C5-C6 164°; C6-C7-C8-N9 -128°; C8-N9-O10-H28 179°; C6-C7-C11-O12 -141°	0.136

### NS(=O)(=O)[C@H]1C[C@](/C=N\O)(C(=O)O)S[C@@]1(Cl)CCCCO

conformer	shape	ΔE (eV)
1	H22-N1-S2-O3 -139°; N1-S2-C5-C6 70°; C6-C7-C8-N9 -73°; C8-N9-O10-H28 -177°; C6-C7-C11-O12 -13°	0.000
2	H22-N1-S2-O3 -129°; N1-S2-C5-C6 163°; C6-C7-C8-N9 -70°; C8-N9-O10-H28 -177°; C6-C7-C11-O12 167°	0.104
3	H22-N1-S2-O3 -3°; N1-S2-C5-C6 -171°; C6-C7-C8-N9 -69°; C8-N9-O10-H28 -176°; C6-C7-C11-O12 165°	0.113
4	H22-N1-S2-O3 3°; N1-S2-C5-C6 -69°; C6-C7-C8-N9 -65°; C8-N9-O10-H28 -177°; C6-C7-C11-O12 163°	0.133
5	H22-N1-S2-O3 -3°; N1-S2-C5-C6 70°; C6-C7-C8-N9 -178°; C8-N9-O10-H28 179°; C6-C7-C11-O12 79°	0.145

### CC(=O)NCC(=N)C(N)=O

conformer	shape	ΔE (eV)
1	C1-C2-N4-C5 -175°; C2-N4-C5-C6 -106°; N4-C5-C6-N7 -103°; C5-C6-C8-N9 2°; C6-C8-N9-H18 -178°; hydrogen bond N7-H···O10 2.18 Å; hydrogen bond N9-H···O3 1.89 Å	0.000
2	C1-C2-N4-C5 -174°; C2-N4-C5-C6 80°; N4-C5-C6-N7 -108°; C5-C6-C8-N9 178°; C6-C8-N9-H18 177°	0.013
3	C1-C2-N4-C5 172°; C2-N4-C5-C6 90°; N4-C5-C6-N7 -6°; C5-C6-C8-N9 175°; C6-C8-N9-H18 1°	0.058
4	C1-C2-N4-C5 175°; C2-N4-C5-C6 89°; N4-C5-C6-N7 -6°; C5-C6-C8-N9 176°; C6-C8-N9-H18 1°	0.059